**Conformers of N[C@@](O)(CC=O)c1ccc([N+](=O)[O-])cc1 (calculated, gas phase, atoms numbered as in the SMILES, hydrogens last, from a machine-learned potential, ±0.4 kJ/mol)**

conformer: shape | ΔE (kJ/mol)
1: H16-N1-C2-O3 60°; N1-C2-O3-H18 61°; N1-C2-C4-C5 -65°; C2-C4-C5-O6 -7°; N1-C2-C7-C8 140°; hydrogen bond O3-H···O6 2.11 Å | 0.00
2: H16-N1-C2-O3 -51°; N1-C2-O3-H18 169°; N1-C2-C4-C5 -175°; C2-C4-C5-O6 16°; N1-C2-C7-C8 127°; hydrogen bond O3-H···O6 1.96 Å | 5.11
3: H16-N1-C2-O3 68°; N1-C2-O3-H18 -53°; N1-C2-C4-C5 -57°; C2-C4-C5-O6 16°; N1-C2-C7-C8 152°; hydrogen bond N1-H···O6 2.13 Å | 11.97
4: H16-N1-C2-O3 -169°; N1-C2-O3-H18 37°; N1-C2-C4-C5 60°; C2-C4-C5-O6 -17°; N1-C2-C7-C8 147°; hydrogen bond N1-H···O6 2.16 Å | 13.15